Weakest bonds of unstable molecules (calculated, isolated molecules, 298.15 K, from a machine-learned potential, ±2 kJ/mol)

| molecule | weakest bond | bond dissociation enthalpy (kJ/mol) |
| --- | --- | --- |
| CC(O[N+](=O)[O-])c1ccncc1 | N-O | 176 |